**Calculated proton affinities (isolated molecules, 298.15 K, machine-learned potential, ±1.8 kJ/mol)**

**N=Cc1cccs1**

| ion formed | atom | proton affinity (kJ/mol) |
| --- | --- | --- |
| [NH2+]=Cc1cccs1 | N | 940.4 |

**CC1COC([N+](=O)[O-])C1**

| ion formed | atom | proton affinity (kJ/mol) |
| --- | --- | --- |
| CC1C[OH+]C([N+](=O)[O-])C1 | O | 784.1 |

**CSC1CC(=O)N1**

| ion formed | atom | proton affinity (kJ/mol) |
| --- | --- | --- |
| CSC1CC(=[OH+])N1 | O | 859.1 |
| C[SH+]C1CC(=O)N1 | S | 808.5 |

**NCCC(O)CCl**

| ion formed | atom | proton affinity (kJ/mol) |
| --- | --- | --- |
| [NH3+]CCC(O)CCl | N | 942.3 |

**CCCc1nncs1**

| ion formed | atom | proton affinity (kJ/mol) |
| --- | --- | --- |
| CCCc1[nH+]ncs1 | N | 908.9 |
| CCCc1n[nH+]cs1 | N | 902.3 |